Computed conformers (gas phase, atoms numbered as in the SMILES, hydrogens last, ±0.4 kJ/mol)

**Cc1c(N)c(/C=N\O)cc2cscc12**

conformer,shape,ΔE (kJ/mol)
1,C2-C3-N4-H18 -143°; C3-C5-C6-N7 -58°; C6-N7-O8-H21 -176°; hydrogen bond N4-H···O8 2.04 Å,0.0
2,C2-C3-N4-H18 146°; C3-C5-C6-N7 148°; C6-N7-O8-H21 -176°,1.2
3,C2-C3-N4-H18 165°; C3-C5-C6-N7 -143°; C6-N7-O8-H21 176°,6.8
4,C2-C3-N4-H18 -38°; C3-C5-C6-N7 62°; C6-N7-O8-H21 179°,7.7

**N#CN1CN[C@@H]2O[C@@H](CCC[C@@H]3OC[C@@H]4CCS[C@H]43)C[C@H]2C1**

conformer,shape,ΔE (kJ/mol)
1,O7-C8-C9-C10 -178°; C8-C9-C10-C11 175°; C9-C10-C11-C12 61°; C10-C11-C12-O13 176°,0.0
2,O7-C8-C9-C10 -177°; C8-C9-C10-C11 174°; C9-C10-C11-C12 176°; C10-C11-C12-O13 179°,3.7
3,O7-C8-C9-C10 -176°; C8-C9-C10-C11 176°; C9-C10-C11-C12 179°; C10-C11-C12-O13 -62°,4.3
4,O7-C8-C9-C10 179°; C8-C9-C10-C11 62°; C9-C10-C11-C12 175°; C10-C11-C12-O13 -178°,5.3
5,O7-C8-C9-C10 57°; C8-C9-C10-C11 -177°; C9-C10-C11-C12 -180°; C10-C11-C12-O13 -61°,6.4

**N#CN1CN[C@@H]2O[C@@H](CCC[C@H]3OC[C@@H]4CCS[C@@H]43)C[C@@H]2C1**

conformer,shape,ΔE (kJ/mol)
1,O7-C8-C9-C10 -175°; C8-C9-C10-C11 -179°; C9-C10-C11-C12 -63°; C10-C11-C12-O13 178°,0.0
2,O7-C8-C9-C10 179°; C8-C9-C10-C11 63°; C9-C10-C11-C12 178°; C10-C11-C12-O13 174°,1.1
3,O7-C8-C9-C10 -176°; C8-C9-C10-C11 178°; C9-C10-C11-C12 176°; C10-C11-C12-O13 -57°,1.9
4,O7-C8-C9-C10 -55°; C8-C9-C10-C11 -56°; C9-C10-C11-C12 -63°; C10-C11-C12-O13 71°,2.8
5,O7-C8-C9-C10 -71°; C8-C9-C10-C11 70°; C9-C10-C11-C12 -180°; C10-C11-C12-O13 61°,3.9

**N#CN1CN[C@@H]2O[C@@H](CCC[C@H]3OC[C@@H]4CCS[C@H]43)C[C@H]2C1**

conformer,shape,ΔE (kJ/mol)
1,O7-C8-C9-C10 68°; C8-C9-C10-C11 -72°; C9-C10-C11-C12 -180°; C10-C11-C12-O13 161°,0.0
2,O7-C8-C9-C10 -61°; C8-C9-C10-C11 -179°; C9-C10-C11-C12 -178°; C10-C11-C12-O13 160°,3.0
3,O7-C8-C9-C10 -174°; C8-C9-C10-C11 179°; C9-C10-C11-C12 -178°; C10-C11-C12-O13 59°,3.1
4,O7-C8-C9-C10 -179°; C8-C9-C10-C11 65°; C9-C10-C11-C12 179°; C10-C11-C12-O13 60°,4.8

**C[C@@H]1CCN(F)C(=O)C1**

conformer,shape,ΔE (kJ/mol)
1,differs in other angles,0.0
2,differs in other angles,3.3
3,differs in other angles,11.0
4,differs in other angles,20.0

19
C[C@@H]1CCN(F)C(=O)C1 conformer 1, 0.0 kJ/mol
C -1.617 1.478 0.650
C -0.390 0.593 0.508
C 0.330 0.826 -0.813
C 1.553 -0.065 -0.929
N 1.148 -1.456 -0.757
F 2.301 -2.237 -0.844
C 0.402 -1.818 0.373
O 0.619 -2.813 1.015
C -0.766 -0.884 0.610
H -2.119 1.304 1.601
H -1.346 2.533 0.599
H -2.329 1.273 -0.150
H 0.308 0.823 1.319
H 0.647 1.865 -0.901
H -0.353 0.619 -1.641
H 2.301 0.197 -0.175
H 2.010 0.014 -1.913
H -1.170 -1.136 1.588
H -1.530 -1.114 -0.138

19
C[C@@H]1CCN(F)C(=O)C1 conformer 2, 3.3 kJ/mol
C -1.454 -0.845 0.779
C -0.447 -0.955 -0.361
C 0.996 -0.963 0.135
C 1.370 0.359 0.784
N 1.083 1.446 -0.147
F 1.381 2.641 0.509
C -0.175 1.528 -0.759
O -0.779 2.563 -0.884
C -0.611 0.202 -1.348
H -2.471 -0.934 0.400
H -1.383 0.116 1.289
H -1.296 -1.631 1.517
H -0.631 -1.889 -0.896
H 1.670 -1.152 -0.702
H 1.148 -1.758 0.866
H 2.434 0.398 1.004
H 0.820 0.520 1.714
H -0.008 0.024 -2.240
H -1.646 0.330 -1.659

19
C[C@@H]1CCN(F)C(=O)C1 conformer 3, 11.0 kJ/mol
C 1.876 -0.536 1.185
C 0.742 0.146 0.438
C -0.622 -0.291 0.954
C -1.735 0.525 0.310
N -1.378 0.873 -1.059
F -2.534 1.172 -1.764
C -0.442 0.217 -1.836
O -0.553 0.068 -3.029
C 0.792 -0.180 -1.050
H 1.863 -0.274 2.243
H 2.844 -0.249 0.777
H 1.787 -1.621 1.106
H 0.831 1.228 0.566
H -0.756 -1.351 0.722
H -0.690 -0.185 2.037
H -1.904 1.454 0.852
H -2.671 -0.033 0.283
H 0.907 -1.258 -1.192
H 1.641 0.294 -1.543

19
C[C@@H]1CCN(F)C(=O)C1 conformer 4, 20.0 kJ/mol
C -1.533 -0.550 -1.120
C -0.380 -1.000 -0.228
C -0.526 -0.454 1.208
C 0.380 0.748 1.484
N 0.505 1.520 0.254
F 1.043 2.772 0.550
C 1.209 0.913 -0.791
O 1.901 1.516 -1.569
C 0.963 -0.582 -0.825
H -2.485 -0.891 -0.715
H -1.427 -0.956 -2.126
H -1.569 0.537 -1.193
H -0.395 -2.090 -0.187
H -0.283 -1.226 1.939
H -1.564 -0.169 1.375
H 1.366 0.439 1.842
H -0.059 1.407 2.227
H 1.066 -0.900 -1.860
H 1.787 -1.034 -0.264

**O=C(Nc1ccco1)NC1CC1**

conformer,shape,ΔE (kJ/mol)
1,O1-C2-N3-C4 3°; C2-N3-C4-C5 -3°; O1-C2-N9-C10 163°; C2-N9-C10-C11 83°,0.0
2,O1-C2-N3-C4 162°; C2-N3-C4-C5 -117°; O1-C2-N9-C10 7°; C2-N9-C10-C11 -147°,5.2
3,O1-C2-N3-C4 173°; C2-N3-C4-C5 54°; O1-C2-N9-C10 -10°; C2-N9-C10-C11 78°,5.9
4,O1-C2-N3-C4 -2°; C2-N3-C4-C5 5°; O1-C2-N9-C10 -9°; C2-N9-C10-C11 153°,8.4